Electron affinities of radicals (calculated, gas phase, 298.15 K, machine-learned potential, ±0.6 kcal/mol)

radical	anion	electron affinity (kcal/mol)
[CH2]S(=O)(=O)c1ccc2ccc(C(C)C)nc2c1	[CH2-]S(=O)(=O)c1ccc2ccc(C(C)C)nc2c1	57.7
N#CC1=NC(F)=C[N]1	N#Cc1nc(F)c[n-]1	83.2